A relaxed molecule, calculated positions (Å). Atoms in the order of the SMILES, hydrogens last

C#C[C@@H](NCOC)C(=O)O

Bonds of each atom but hydrogen, with their lengths:
C1: C2 1.204, H11 1.062
C2: C1 1.204, C3 1.465
C3: C2 1.465, N4 1.452, C8 1.520, H12 1.099
N4: C3 1.452, C5 1.422, H13 1.013
C5: N4 1.422, O6 1.420, H14 1.094, H15 1.095
O6: C5 1.420, C7 1.410
C7: O6 1.410, H16 1.094, H17 1.094, H18 1.086
C8: C3 1.520, O9 1.201, O10 1.339
O9: C8 1.201
O10: C8 1.339, H19 0.966

atom x y z
C1 -2.951 -0.288 0.163
C2 -1.882 -0.017 -0.320
C3 -0.562 0.308 -0.865
N4 0.362 -0.800 -0.699
C5 0.829 -0.961 0.634
O6 1.500 0.206 1.087
C7 1.873 0.090 2.442
C8 -0.614 0.678 -2.338
O9 0.202 0.328 -3.146
O10 -1.635 1.499 -2.616
H11 -3.901 -0.527 0.573
H12 -0.208 1.218 -0.360
H13 1.123 -0.695 -1.359
H14 1.513 -1.814 0.666
H15 -0.023 -1.164 1.292
H16 2.571 -0.739 2.591
H17 0.999 -0.070 3.081
H18 2.359 1.019 2.727
H19 -1.555 1.727 -3.551